## Geometry and vibrations, computed (isolated molecules, Å, at the energy minimum)

### O=C(NCF)NCF, C3H6F2N2O

14
O=C(NCF)NCF
F -0.9533 2.9382 -0.0171
O -1.4113 -0.3263 -0.2854
H -0.9046 -2.2000 1.1394
C -0.4355 2.1391 -1.0292
H -1.2694 1.7048 -1.5689
H 0.7089 -2.5668 1.8476
N 0.3615 1.0949 -0.5047
H 1.2225 1.3650 -0.0612
H 1.5725 -0.7253 0.6024
F 0.4458 -3.0693 -0.0651
H 0.1677 2.7845 -1.6607
C 0.1680 -2.1982 0.9812
C -0.2551 -0.0605 -0.0570
N 0.5823 -0.8802 0.6788

Harmonic vibrations (cm^-1): 61, 62, 114, 121, 246, 345, 364, 473, 483, 557, 627, 703, 782, 912, 1015, 1018, 1103, 1140, 1164, 1237, 1250, 1318, 1321, 1433, 1440, 1506, 1508, 1537, 1569, 1806, 3106, 3106, 3182, 3182, 3628, 3634
Zero-point energy: 67.3 kcal/mol
Entropy at 298.15 K (vibrations below 60 cm^-1 counted as 60): 377.9 J/(mol K)
Rotational constants (GHz): 6.328, 0.882, 0.858

### COC[C@H]1C[N@]1CC#N, C6H10N2O

19
COC[C@H]1C[N@]1CC#N
H -2.1562 0.9396 2.6059
H 2.4038 -0.9625 0.6309
H -3.3024 -0.0547 1.6785
C 2.3734 -0.4101 -0.3070
C 0.6488 0.9199 -1.5306
H 0.3544 1.9588 -1.5677
H 3.2895 0.1734 -0.3858
H -2.3647 -0.7805 3.0021
H -1.0363 1.4560 0.5406
C -0.0638 -0.0220 -0.6336
O -1.2974 -0.4404 1.3225
H -0.1034 -1.0549 -0.9620
N 2.2881 -2.1140 -2.3102
C 2.3528 -1.3815 -1.4175
H 1.0554 0.5095 -2.4463
C -1.2082 0.4238 0.2134
C -2.3365 -0.0573 2.1931
N 1.2438 0.5027 -0.2623
H -2.1412 0.3943 -0.3642

Harmonic vibrations (cm^-1): 56, 79, 96, 128, 159, 233, 294, 311, 353, 362, 448, 493, 628, 783, 834, 898, 910, 985, 1000, 1036, 1093, 1105, 1131, 1158, 1182, 1198, 1210, 1238, 1272, 1293, 1303, 1361, 1389, 1468, 1480, 1487, 1501, 1506, 1519, 1523, 2284, 2979, 2996, 3023, 3052, 3072, 3120, 3123, 3144, 3146, 3219
Zero-point energy: 99.6 kcal/mol
Entropy at 298.15 K (vibrations below 60 cm^-1 counted as 60): 408.6 J/(mol K)
Rotational constants (GHz): 3.536, 0.798, 0.756

### COC[C@H]1C[N@@]1CC#N, C6H10N2O

19
COC[C@H]1C[N@@]1CC#N
H 0.1355 -2.8959 1.3259
H 0.8007 0.5795 1.2938
N -0.5669 1.3291 -1.2080
N -1.8592 1.8363 1.9109
O 0.4360 -1.1849 0.2917
H 1.4921 1.7423 -0.9210
C 0.6590 -1.9537 1.4560
C 0.1742 0.3868 -2.0535
H 1.7258 -2.1496 1.5950
C 1.0934 0.0603 0.3730
C -1.6823 0.7484 -0.4695
H 0.4678 0.7673 -3.0204
C -1.7967 1.3735 0.8535
C 0.7885 0.9254 -0.8198
H -0.1350 -0.6497 -2.0203
H -1.5897 -0.3289 -0.3156
H 0.2744 -1.4423 2.3422
H 2.1790 -0.0922 0.4119
H -2.5968 0.9482 -1.0259

Harmonic vibrations (cm^-1): 24, 84, 116, 159, 196, 241, 256, 335, 364, 379, 437, 534, 637, 774, 807, 932, 943, 966, 1009, 1041, 1070, 1090, 1124, 1149, 1177, 1184, 1193, 1240, 1280, 1292, 1330, 1383, 1427, 1435, 1481, 1487, 1501, 1513, 1518, 1529, 2298, 2985, 3005, 3020, 3046, 3065, 3103, 3129, 3147, 3153, 3226
Zero-point energy: 99.8 kcal/mol
Entropy at 298.15 K (vibrations below 60 cm^-1 counted as 60): 401.4 J/(mol K)
Rotational constants (GHz): 1.902, 1.488, 1.006

### CN(C)c1c[nH]c(CO)n1, C6H11N3O

21
CN(C)c1c[nH]c(CO)n1
H 2.3643 0.8974 -1.8321
H 0.0490 1.4352 -1.9149
H 3.3502 -0.5546 -1.6553
H 1.4078 -2.4796 -0.5133
C 1.9266 -1.7706 0.1461
N -1.3485 1.2784 -0.2784
O -3.6860 0.9192 1.2557
H -2.4476 -0.2832 2.4441
C 0.5103 0.1381 -0.1374
N 1.7816 -0.3987 -0.3090
H 2.9850 -2.0233 0.1674
H -2.2601 1.4649 2.5605
C -1.3307 0.5650 0.8669
H 1.7485 -0.6636 -2.4158
H -2.1051 1.8657 -0.5771
N -0.2283 -0.1410 0.9889
C -2.4344 0.6423 1.8687
C -0.1735 1.0051 -0.9577
H 1.5158 -1.8617 1.1457
H -3.9576 0.1365 0.7720
C 2.3328 -0.1713 -1.6251

Harmonic vibrations (cm^-1): 50, 70, 131, 166, 211, 231, 259, 286, 325, 350, 387, 432, 544, 561, 620, 648, 680, 735, 752, 944, 981, 1009, 1025, 1081, 1083, 1109, 1129, 1182, 1198, 1220, 1242, 1298, 1359, 1362, 1402, 1412, 1442, 1467, 1495, 1503, 1504, 1508, 1516, 1521, 1586, 1623, 2957, 2968, 3061, 3080, 3093, 3109, 3129, 3164, 3293, 3674, 3839
Zero-point energy: 111.5 kcal/mol
Entropy at 298.15 K (vibrations below 60 cm^-1 counted as 60): 416.6 J/(mol K)
Rotational constants (GHz): 3.674, 0.721, 0.626

### O=C(NCNC1CNCNC1)C1NCCCCCN1, C12H26N6O

45
O=C(NCNC1CNCNC1)C1NCCCCCN1
N -0.2566 -0.0920 -0.5247
H 2.3191 -3.2112 2.4129
C 1.3299 -3.6737 2.2726
N -2.2391 5.1632 -1.8830
C 2.3311 -4.9082 0.2165
C -0.1200 -0.6251 0.7004
H -3.2165 5.0091 -1.6652
C 1.5025 -4.9837 1.5017
N -0.5581 2.2483 -0.1946
H -0.1722 -2.2681 2.3758
H -0.6901 6.3665 -1.2775
H 0.3565 -3.1174 -2.0467
H -0.1845 -3.5202 -0.4210
C 0.9503 -1.7184 0.8223
O -0.7684 -0.2651 1.6753
H 2.3946 -2.3532 -0.4539
H -0.9695 4.1941 1.6308
H 3.1360 -4.1808 0.3629
H -1.2686 1.1433 -1.8175
H -1.9751 3.1711 -2.4113
H 1.8211 -1.2240 1.2825
H -0.4873 4.0574 -2.0935
C 0.6971 -3.3422 -1.0339
H 2.2914 -4.5055 -1.8834
C -0.9399 4.5103 0.5871
H 0.9537 -3.9210 3.2656
H 0.4072 -0.4039 -1.2156
N 0.3900 -2.7357 1.6782
N -1.7847 5.6859 0.4166
H -0.3995 2.0654 0.7919
C -1.7226 6.1527 -0.9659
H -1.4892 6.4211 1.0457
H -2.3071 7.0664 -1.0533
H 2.8346 -5.8643 0.0645
H 0.9262 -5.4447 -1.3244
H -2.4790 3.1482 0.0164
N 1.4020 -2.1827 -0.4816
C 1.5659 -4.5964 -1.0702
H 1.9969 -5.6812 2.1818
C -1.5134 3.9030 -1.7489
C -1.1319 1.0278 -0.7451
H -2.1010 0.7909 -0.2910
H 0.5134 -5.3981 1.2920
H 0.1100 4.7002 0.3164
C -1.4555 3.3923 -0.3079

Harmonic vibrations (cm^-1): 20, 22, 27, 64, 66, 80, 115, 132, 146, 189, 209, 242, 258, 274, 296, 318, 326, 358, 365, 402, 418, 459, 470, 474, 486, 532, 552, 585, 612, 632, 653, 711, 744, 775, 786, 803, 811, 821, 850, 870, 897, 912, 922, 928, 944, 947, 987, 1018, 1030, 1040, 1045, 1066, 1082, 1098, 1124, 1133, 1146, 1152, 1161, 1162, 1184, 1190, 1200, 1208, 1215, 1218, 1241, 1256, 1281, 1300, 1305, 1308, 1319, 1327, 1328, 1346, 1352, 1361, 1377, 1378, 1391, 1402, 1407, 1408, 1418, 1419, 1431, 1474, 1480, 1487, 1489, 1490, 1495, 1503, 1504, 1506, 1509, 1510, 1516, 1516, 1520, 1566, 1730, 2935, 2943, 2945, 2955, 2960, 3000, 3013, 3021, 3027, 3034, 3036, 3060, 3070, 3071, 3074, 3076, 3090, 3101, 3106, 3114, 3481, 3510, 3526, 3551, 3578, 3600
Zero-point energy: 256.6 kcal/mol
Entropy at 298.15 K (vibrations below 60 cm^-1 counted as 60): 583.0 J/(mol K)
Rotational constants (GHz): 1.244, 0.117, 0.111

### O=Cc1cc(CCO)no1, C6H7NO3

17
O=Cc1cc(CCO)no1
C -0.6450 0.0085 0.3835
O 2.1880 -0.0226 1.1114
H -0.8172 -0.5527 2.4053
C -1.0295 0.3642 -1.7338
C 1.2345 -0.7867 1.8368
O -2.0369 -0.3732 -1.2251
H 0.0566 0.9597 2.1473
C -0.0903 -0.0520 1.7673
H -2.0279 0.3239 -3.6667
H 3.0183 -0.5002 1.0974
H 1.1294 -1.7864 1.4080
N -1.7835 -0.5923 0.1183
O -0.2893 1.3552 -3.7349
C -0.1131 0.6407 -0.7721
H 0.8002 1.1965 -0.8666
C -1.1289 0.7045 -3.1587
H 1.5345 -0.8868 2.8825

Harmonic vibrations (cm^-1): 42, 88, 122, 149, 174, 226, 264, 320, 375, 451, 505, 638, 640, 720, 778, 856, 880, 958, 960, 1006, 1008, 1031, 1084, 1106, 1147, 1192, 1258, 1264, 1309, 1369, 1415, 1453, 1466, 1476, 1506, 1532, 1636, 1756, 2984, 3019, 3055, 3070, 3119, 3299, 3861
Zero-point energy: 80.9 kcal/mol
Entropy at 298.15 K (vibrations below 60 cm^-1 counted as 60): 405.0 J/(mol K)
Rotational constants (GHz): 2.595, 0.797, 0.634